## Calculated bond lengths and angles (gas phase, atoms numbered as in the SMILES, hydrogens last)

### O=C(Nc1ccccc1)[C@H]1c2ccccc2C[C@H]2NCC[C@@H]21

bond,length (Å)
O1=C2,1.218
C2-N3,1.366
N3-C4,1.405
C4:C5,1.395
C5:C6,1.392
C6:C7,1.389
C7:C8,1.391
C8:C9,1.386
C2-C10,1.525
C10-C11,1.521
C11:C12,1.400
C12:C13,1.386
C13:C14,1.392
C14:C15,1.386
C15:C16,1.398
C16-C17,1.514
C17-C18,1.510
C18-N19,1.454
N19-C20,1.476
C20-C21,1.547
C21-C22,1.529
C9:C4,1.398
C22-C10,1.523
C16:C11,1.403
C22-C18,1.516
N3-H23,1.007
C5-H24,1.076
C6-H25,1.081
C7-H26,1.080
C8-H27,1.081
C9-H28,1.083
C10-H29,1.093
C12-H30,1.083
C13-H31,1.081
C14-H32,1.081
C15-H33,1.083
C17-H34,1.094
C17-H35,1.092
C18-H36,1.104
N19-H37,1.011
C20-H38,1.088
C20-H39,1.094
C21-H40,1.087
C21-H41,1.090
C22-H42,1.095

angle,value (degrees)
O1-C2-N3,124.4
O1-C2-C10,121.1
N3-C2-C10,114.4
C2-N3-C4,128.8
N3-C4-C5,123.4
N3-C4-C9,116.9
C5-C4-C9,119.7
C4-C5-C6,119.1
C5-C6-C7,121.4
C6-C7-C8,119.2
C7-C8-C9,120.2
C8-C9-C4,120.4
C2-C10-C11,114.9
C2-C10-C22,108.7

### O=C(Nc1ccccc1)[C@H]1c2ccccc2C[C@@H]2NCC[C@H]12

bond,length (Å)
O1=C2,1.217
C2-N3,1.364
N3-C4,1.406
C4:C5,1.398
C5:C6,1.386
C6:C7,1.391
C7:C8,1.389
C8:C9,1.392
C2-C10,1.541
C10-C11,1.504
C11:C12,1.391
C12:C13,1.393
C13:C14,1.389
C14:C15,1.393
C15:C16,1.390
C16-C17,1.502
C17-C18,1.527
C18-N19,1.471
N19-C20,1.464
C20-C21,1.528
C21-C22,1.535
C9:C4,1.395
C22-C10,1.534
C16:C11,1.402
C22-C18,1.564
N3-H23,1.007
C5-H24,1.083
C6-H25,1.081
C7-H26,1.080
C8-H27,1.081
C9-H28,1.076
C10-H29,1.095
C12-H30,1.083
C13-H31,1.081
C14-H32,1.081
C15-H33,1.082
C17-H34,1.090
C17-H35,1.094
C18-H36,1.090
N19-H37,1.016
C20-H38,1.088
C20-H39,1.092
C21-H40,1.093
C21-H41,1.090
C22-H42,1.088

angle,value (degrees)
O1-C2-N3,124.1
O1-C2-C10,121.5
N3-C2-C10,114.3
C2-N3-C4,128.7
N3-C4-C5,116.7
N3-C4-C9,123.5
C5-C4-C9,119.8
C4-C5-C6,120.4
C5-C6-C7,120.1
C6-C7-C8,119.2
C7-C8-C9,121.3
C8-C9-C4,119.1
C2-C10-C11,113.4
C2-C10-C22,109.9

### O=C(Nc1ccccc1)N(/C=N\O)c1cncnc1

bond,length (Å)
O1=C2,1.211
C2-N3,1.362
N3-C4,1.410
C4:C5,1.394
C5:C6,1.392
C6:C7,1.389
C7:C8,1.391
C8:C9,1.386
C2-N10,1.416
N10-C11,1.398
C11=N12,1.276
N12-O13,1.405
N10-C14,1.422
C14:C15,1.389
C15:N16,1.331
N16:C17,1.334
C17:N18,1.333
N18:C19,1.332
C9:C4,1.396
C19:C14,1.388
N3-H20,1.005
C5-H21,1.076
C6-H22,1.081
C7-H23,1.080
C8-H24,1.081
C9-H25,1.083
C11-H26,1.078
O13-H27,0.960
C15-H28,1.083
C17-H29,1.081
C19-H30,1.083

angle,value (degrees)
O1-C2-N3,125.4
O1-C2-N10,120.7
N3-C2-N10,114.0
C2-N3-C4,127.1
N3-C4-C5,123.7
N3-C4-C9,116.4
C5-C4-C9,119.9
C4-C5-C6,119.0
C5-C6-C7,121.3
C6-C7-C8,119.2
C7-C8-C9,120.1
C8-C9-C4,120.3
C2-N10-C11,115.0
C2-N10-C14,121.8